Conformers, computed (gas phase, atoms numbered as in the SMILES, hydrogens last, machine-learned potential, ±0.1 kcal/mol)

**CC[C@@H]1CNC1=O**

| conformer | shape | energy above the lowest (kcal/mol) |
| --- | --- | --- |
| 1 | C1-C2-C3-C4 171° | 0.00 |
| 2 | C1-C2-C3-C4 -75° | 0.06 |
| 3 | C1-C2-C3-C4 54° | 0.29 |

**CSC/C(O)=C\S(C)(=O)=O**

| conformer | shape | energy above the lowest (kcal/mol) |
| --- | --- | --- |
| 1 | C1-S2-C3-C4 -65°; S2-C3-C4-O5 -47°; C3-C4-O5-H16 19°; C4-C6-S7-C8 96° | 0.00 |
| 2 | C1-S2-C3-C4 -66°; S2-C3-C4-O5 -48°; C3-C4-O5-H16 19°; C4-C6-S7-C8 90° | 0.01 |
| 3 | C1-S2-C3-C4 67°; S2-C3-C4-O5 40°; C3-C4-O5-H16 -15°; C4-C6-S7-C8 114° | 0.69 |
| 4 | C1-S2-C3-C4 64°; S2-C3-C4-O5 47°; C3-C4-O5-H16 -18°; C4-C6-S7-C8 -176° | 1.79 |